Calculated bond dissociation enthalpy by substituent (isolated molecules, 298.15 K, ±0.5 kcal/mol)

substituent: molecule; product; bond dissociation enthalpy (kcal/mol)
- propargyl: C#CCCC(O)(O)Br; C#CCC[C](O)Br + [OH]; 98.7
- 4-nitrophenyl: O=[N+]([O-])c1ccc(CC(O)(O)Br)cc1; O=[N+]([O-])c1ccc(C[C](O)Br)cc1 + [OH]; 99.5
- H: CC(O)(O)Br; C[C](O)Br + [OH]; 98.2
- phenoxy: OC(O)(Br)COc1ccccc1; [OH] + O[C](Br)COc1ccccc1; 101.3
- chloromethyl: OC(O)(Br)CCCl; [OH] + O[C](Br)CCCl; 100.1